**Computed bond dissociation enthalpy by substituent (isolated molecules, 298.15 K, machine-learned potential, ±0.6 kcal/mol)**

| substituent | molecule | product | bond dissociation enthalpy (kcal/mol) |
| --- | --- | --- | --- |
| H | CN(C)C(=O)Cc1ccc(C#N)cc1 | CN(C)[C]=O + [CH2]c1ccc(C#N)cc1 | 72.1 |
| methylthio | CSCN(C)C(=O)Cc1ccc(C#N)cc1 | CSCN(C)[C]=O + [CH2]c1ccc(C#N)cc1 | 72.9 |
| dimethylphosphino | CN(CP(C)C)C(=O)Cc1ccc(C#N)cc1 | CN([C]=O)CP(C)C + [CH2]c1ccc(C#N)cc1 | 73.0 |
| oxiranyl | CN(CC1CO1)C(=O)Cc1ccc(C#N)cc1 | CN([C]=O)CC1CO1 + [CH2]c1ccc(C#N)cc1 | 73.2 |
| cyano | CN(CC#N)C(=O)Cc1ccc(C#N)cc1 | CN([C]=O)CC#N + [CH2]c1ccc(C#N)cc1 | 73.7 |
| propynyl | CC#CCN(C)C(=O)Cc1ccc(C#N)cc1 | CC#CCN(C)[C]=O + [CH2]c1ccc(C#N)cc1 | 73.9 |
| bromo | CN(CBr)C(=O)Cc1ccc(C#N)cc1 | CN([C]=O)CBr + [CH2]c1ccc(C#N)cc1 | 74.2 |